**Computed bond dissociation enthalpies (isolated molecules, 298.15 K, from a machine-learned potential, ±1.9 kJ/mol)**

NCC=C=CCC(=O)O

bond: radicals formed; bond dissociation enthalpy (kJ/mol)
O-H: NCC=C=CCC([O])=O + [H]; 456.3
C-O: NCC=C=CC[C]=O + [OH]; 456.1
N-H: [NH]CC=C=CCC(=O)O + [H]; 423.0
C-H: NCC=C=[C]CC(=O)O + [H]; 373.6
C-H: NC[C]=C=CCC(=O)O + [H]; 371.2
C-H: NCC=C=C[CH]C(=O)O + [H]; 346.8
C-H: N[CH]C=C=CCC(=O)O + [H]; 342.7
C-C: [CH2]C=C=CCN + O=[C]O; 332.3
C-C: [CH]=C=CCN + [CH2]C(=O)O; 314.5
C-N: [NH2] + [CH2]C=C=CCC(=O)O; 308.2
C-C: [CH2]N + [CH]=C=CCC(=O)O; 302.8

FC(F)CCCBr

C-F: [F] + F[CH]CCCBr; 506.8
C-H: FC(F)[CH]CCBr + [H]; 424.6
C-H: F[C](F)CCCBr + [H]; 422.8
C-H: FC(F)CC[CH]Br + [H]; 412.3
C-H: FC(F)C[CH]CBr + [H]; 405.5
C-C: F[CH]F + [CH2]CCBr; 401.0
C-C: [CH2]C(F)F + [CH2]CBr; 375.1
C-C: [CH2]CC(F)F + [CH2]Br; 375.0
C-Br: [CH2]CCC(F)F + [Br]; 296.9

COCCOC(C)=N

N-H: COCCOC(C)=[N] + [H]; 410.7
C-H: COC[CH]OC(C)=N + [H]; 410.2
C-O: COCC[O] + C[C]=N; 408.4
C-H: [CH2]C(=N)OCCOC + [H]; 403.0
C-H: [CH2]OCCOC(C)=N + [H]; 402.3
C-C: COCCO[C]=N + [CH3]; 398.6
C-H: CO[CH]COC(C)=N + [H]; 393.6
C-O: C[O] + [CH2]COC(C)=N; 357.6
C-C: [CH2]OC + [CH2]OC(C)=N; 357.5
C-O: [CH3] + CC(=N)OCC[O]; 349.2
C-O: [CH2]COC + CC(=N)[O]; 334.4

O=C=NCC(F)(F)F

C-F: O=C=NC[C](F)F + [F]; 531.1
C-H: O=C=N[CH]C(F)(F)F + [H]; 396.1
C-C: [CH2]N=C=O + F[C](F)F; 381.8
C-N: [N]=C=O + [CH2]C(F)(F)F; 379.4

O=[N+]([O-])C1CC(S)CO1

C-H: O=[N+]([O-])C1[CH]C(S)CO1 + [H]; 409.4
C-H: O=[N+]([O-])C1CC(S)[CH]O1 + [H]; 397.8
C-H: O=[N+]([O-])C1C[C](S)CO1 + [H]; 388.6
C-H: O=[N+]([O-])[C]1CC(S)CO1 + [H]; 388.3
S-H: O=[N+]([O-])C1CC([S])CO1 + [H]; 366.4
C-S: O=[N+]([O-])C1C[CH]CO1 + [SH]; 300.7
C-N: O=[N+][O-] + SC1C[CH]OC1; 245.5

O=C(NCCO)OCO

N-H: O=C([N]CCO)OCO + [H]; 454.2
O-H: [O]COC(=O)NCCO + [H]; 450.6
O-H: [O]CCNC(=O)OCO + [H]; 441.9
C-N: O=[C]OCO + [NH]CCO; 431.0
C-O: [CH2]OC(=O)NCCO + [OH]; 424.1
C-O: O=[C]NCCO + [O]CO; 415.9
C-N: [NH]C(=O)OCO + [CH2]CO; 414.0
C-H: O=C(NCCO)O[CH]O + [H]; 409.6
C-H: O=C(NC[CH]O)OCO + [H]; 401.8
C-O: [CH2]CNC(=O)OCO + [OH]; 401.1
C-O: [O]C(=O)NCCO + [CH2]O; 392.4
C-H: O=C(N[CH]CO)OCO + [H]; 391.4
C-C: [CH2]NC(=O)OCO + [CH2]O; 343.4

O=S(=O)(O)OCCF

C-F: [CH2]COS(=O)(=O)O + [F]; 473.3
O-H: [O]S(=O)(=O)OCCF + [H]; 462.4
C-H: O=S(=O)(O)O[CH]CF + [H]; 422.2
C-H: O=S(=O)(O)OC[CH]F + [H]; 420.7
O-S: O=[S](=O)OCCF + [OH]; 393.6
C-C: [CH2]OS(=O)(=O)O + [CH2]F; 392.2
C-O: [O]S(=O)(=O)O + [CH2]CF; 379.6
O-S: O=[S](=O)O + [O]CCF; 358.7